Conformers, calculated (gas phase, atoms numbered as in the SMILES, hydrogens last, ±0.1 kcal/mol)

OB(O)[C@@H]1CSC[C@@H]2C[C@@H]21

| conformer | shape | relative energy (kcal/mol) |
| --- | --- | --- |
| 1 | H11-O1-B2-O3 -2°; O1-B2-O3-H12 175°; O1-B2-C4-C5 -39° | 0.00 |
| 2 | H11-O1-B2-O3 -175°; O1-B2-O3-H12 -178°; O1-B2-C4-C5 37° | 2.12 |
| 3 | H11-O1-B2-O3 -179°; O1-B2-O3-H12 -1°; O1-B2-C4-C5 -159° | 2.33 |
| 4 | H11-O1-B2-O3 178°; O1-B2-O3-H12 179°; O1-B2-C4-C5 -68° | 3.49 |
| 5 | H11-O1-B2-O3 0°; O1-B2-O3-H12 2°; O1-B2-C4-C5 19° | 4.82 |

OB(O)[C@@H]1CSC[C@H]2C[C@H]21

| conformer | shape | relative energy (kcal/mol) |
| --- | --- | --- |
| 1 | H11-O1-B2-O3 -179°; O1-B2-O3-H12 -179°; O1-B2-C4-C5 -137° | 0.00 |
| 2 | H11-O1-B2-O3 -179°; O1-B2-O3-H12 -179°; O1-B2-C4-C5 -3° | 1.51 |
| 3 | H11-O1-B2-O3 -1°; O1-B2-O3-H12 1°; O1-B2-C4-C5 142° | 1.66 |
| 4 | H11-O1-B2-O3 -3°; O1-B2-O3-H12 2°; O1-B2-C4-C5 -41° | 1.80 |
| 5 | H11-O1-B2-O3 0°; O1-B2-O3-H12 0°; O1-B2-C4-C5 -69° | 2.77 |

OB(O)[C@@H]1CSCO1

| conformer | shape | relative energy (kcal/mol) |
| --- | --- | --- |
| 1 | H9-O1-B2-O3 -179°; O1-B2-O3-H10 179°; O1-B2-C4-C5 109°; hydrogen bond O1-H···O8 2.17 Å | 0.00 |
| 2 | H9-O1-B2-O3 -1°; O1-B2-O3-H10 -1°; O1-B2-C4-C5 108° | 3.99 |
| 3 | H9-O1-B2-O3 -1°; O1-B2-O3-H10 3°; O1-B2-C4-C5 6° | 4.65 |

OB(O)[C@@H]1Cc2c(CS[C@@H]3CCOCCS3)nnnc21

| conformer | shape | relative energy (kcal/mol) |
| --- | --- | --- |
| 1 | H21-O1-B2-O3 177°; O1-B2-O3-H22 1°; O1-B2-C4-C5 133°; C6-C7-C8-S9 54°; C7-C8-S9-C10 -159° | 0.00 |
| 2 | H21-O1-B2-O3 178°; O1-B2-O3-H22 179°; O1-B2-C4-C5 133°; C6-C7-C8-S9 123°; C7-C8-S9-C10 -89° | 1.50 |
| 3 | H21-O1-B2-O3 178°; O1-B2-O3-H22 179°; O1-B2-C4-C5 131°; C6-C7-C8-S9 88°; C7-C8-S9-C10 76° | 1.77 |
| 4 | H21-O1-B2-O3 178°; O1-B2-O3-H22 -180°; O1-B2-C4-C5 132°; C6-C7-C8-S9 -59°; C7-C8-S9-C10 144° | 4.41 |

OB(O)[C@@H]1Cc2c(CS[C@H]3CCOCCS3)nnnc21

| conformer | shape | relative energy (kcal/mol) |
| --- | --- | --- |
| 1 | H21-O1-B2-O3 178°; O1-B2-O3-H22 179°; O1-B2-C4-C5 131°; C6-C7-C8-S9 -79°; C7-C8-S9-C10 -68° | 0.00 |
| 2 | H21-O1-B2-O3 177°; O1-B2-O3-H22 179°; O1-B2-C4-C5 133°; C6-C7-C8-S9 53°; C7-C8-S9-C10 -173° | 3.64 |
| 3 | H21-O1-B2-O3 3°; O1-B2-O3-H22 -2°; O1-B2-C4-C5 -156°; C6-C7-C8-S9 75°; C7-C8-S9-C10 54° | 3.99 |

OB(O)[C@@H]1Cc2nc[nH]c2C[C@@]1(OC(F)(F)F)B(O)O

| conformer | shape | relative energy (kcal/mol) |
| --- | --- | --- |
| 1 | H21-O1-B2-O3 -176°; O1-B2-O3-H22 5°; O1-B2-C4-C5 25°; C11-C12-O13-C14 171°; C12-O13-C14-F15 98°; hydrogen bond O19-H···O3 1.81 Å | 0.00 |
| 2 | H21-O1-B2-O3 2°; O1-B2-O3-H22 -178°; O1-B2-C4-C5 178°; C11-C12-O13-C14 35°; C12-O13-C14-F15 -74° | 0.15 |
| 3 | H21-O1-B2-O3 0°; O1-B2-O3-H22 0°; O1-B2-C4-C5 153°; C11-C12-O13-C14 33°; C12-O13-C14-F15 -70° | 3.17 |
| 4 | H21-O1-B2-O3 177°; O1-B2-O3-H22 0°; O1-B2-C4-C5 -121°; C11-C12-O13-C14 63°; C12-O13-C14-F15 46° | 4.55 |
| 5 | H21-O1-B2-O3 -1°; O1-B2-O3-H22 -2°; O1-B2-C4-C5 98°; C11-C12-O13-C14 155°; C12-O13-C14-F15 -180° | 8.30 |